**Geometry, computed (gas phase, Å, at the energy minimum)**

40
C14H20N4OS
H 2.098 -2.310 3.040
C -3.638 2.143 -0.429
C 1.698 -1.507 -0.299
H 4.654 -3.780 0.024
C 2.608 -1.548 -1.532
H 2.161 -3.221 0.896
H 2.801 -3.683 -1.436
H 2.448 -0.684 2.489
S 1.268 0.227 -0.001
C 0.136 0.006 1.400
C 1.889 -1.592 2.249
O -1.230 -0.057 0.985
C -1.782 1.098 0.543
H 4.085 -1.059 0.801
H -3.028 5.196 -1.054
C -2.861 3.319 -0.285
C 0.402 -1.273 2.178
N -1.652 3.380 0.206
H 0.776 -2.051 -0.517
H -0.026 -1.158 3.174
H -5.710 2.607 -0.266
H 2.008 -1.483 -2.439
N 3.845 -2.042 0.860
H 3.268 -0.675 -1.527
H 0.277 0.888 2.020
N -3.581 4.416 -0.737
H -0.137 -2.091 1.694
C 3.456 -2.811 -1.501
H 4.032 -2.918 -2.420
C -4.631 3.914 -1.629
C -3.086 0.980 -0.003
C -4.952 2.525 -1.047
H -3.564 0.013 -0.064
H -5.305 1.823 -1.797
H -4.266 3.810 -2.656
N -1.104 2.212 0.639
C 4.402 -2.765 -0.289
C 2.398 -2.152 0.925
H 5.335 -2.274 -0.565
H -5.491 4.578 -1.628
SMILES: c1c(O[C@H]2CC[C@@H]3NCCC[C@@H]3S2)nnc2c1CCN2